# Computed bond strengths of CC(C)CCC1CC1 (gas phase, 298.15 K, ±1.9 kJ/mol)

| bond | radicals formed | bond dissociation enthalpy (kJ/mol) |
| --- | --- | --- |
| C-C | [CH2]C(C)C + [CH2]C1CC1 | 360 |
| C-C | isopropyl radical (C[CH]C) + [CH2]CC1CC1 | 365 |
| C-C | methyl radical ([CH3]) + C[CH]CCC1CC1 | 368 |
| C-H | CC(C)C[CH]C1CC1 + hydrogen atom ([H]) | 403 |
| C-H | C[C](C)CCC1CC1 + hydrogen atom ([H]) | 404 |
| C-C | [CH2]CC(C)C + [CH]1CC1 | 410 |
| C-H | CC(C)[CH]CC1CC1 + hydrogen atom ([H]) | 416 |
| C-H | [CH2]C(C)CCC1CC1 + hydrogen atom ([H]) | 425 |
| C-H | CC(C)CC[C]1CC1 + hydrogen atom ([H]) | 443 |
| C-H | CC(C)CCC1[CH]C1 + hydrogen atom ([H]) | 455 |